**Proton affinities of CC(=O)OC(N)C(=O)NCC1CC1, calculated (gas phase, 298.15 K, ±2 kJ/mol)**

ion formed: atom | proton affinity (kJ/mol)
CC(=O)OC(N)C(=[OH+])NCC1CC1: O | 935.0
CC(=O)OC([NH3+])C(=O)NCC1CC1: N | 921.2